Computed positions (Å) and forces (kcal/mol/Å, ±0.2), distorted molecules. Atoms in the order of the SMILES, hydrogens last

CC(=N)P(C)C

Energy above the relaxed shape: 5.5 kcal/mol

16
positions, forces
C -1.458 0.351 -0.981 -36.6 -20.9 -28.1
C 0.007 0.502 -1.175 -15.4 13.1 -15.0
N 0.395 1.214 -2.173 29.7 -5.8 10.4
P 1.161 -0.266 -0.007 34.6 -3.2 -8.5
C 0.255 -1.704 0.579 8.8 -31.1 7.3
C 0.948 0.847 1.406 -22.3 4.7 30.4
H -2.053 0.988 -1.672 16.0 -8.8 5.0
H -1.802 -0.712 -1.152 11.6 23.1 3.5
H -1.802 0.607 -0.004 0.8 3.1 21.6
H 1.445 1.214 -2.179 -21.4 0.8 -3.1
H -0.710 -1.445 0.971 -12.9 -0.1 4.3
H 0.159 -2.466 -0.209 -2.6 9.1 2.2
H 0.833 -2.219 1.376 -5.9 12.1 -8.3
H 1.359 1.838 1.147 -7.5 -9.5 6.0
H 1.499 0.440 2.297 -9.2 8.9 -20.2
H -0.155 0.909 1.701 32.7 4.5 -7.6

COC[C@H](N)CCl

Energy above the relaxed shape: 7.4 kcal/mol

17
positions, forces
C -0.021 0.562 -2.481 24.3 -53.9 10.4
O -0.053 0.583 -1.079 -5.7 15.4 9.5
C 0.027 -0.689 -0.508 38.3 -12.4 15.9
C -0.154 -0.582 1.043 18.0 10.8 -63.4
N -1.449 -0.077 1.239 -41.3 -27.9 70.7
C 0.919 0.312 1.570 32.6 20.3 8.9
Cl 0.852 0.371 3.367 -1.6 0.3 1.6
H -0.831 -0.051 -2.866 -4.2 0.1 -4.7
H -0.057 1.529 -2.852 -7.1 42.6 -11.0
H 0.943 0.119 -2.815 -10.5 2.0 0.6
H -0.719 -1.348 -0.915 -13.7 -7.3 -3.1
H 1.031 -1.152 -0.738 -15.8 8.8 4.1
H -0.042 -1.580 1.420 -1.5 -11.3 9.5
H -1.627 0.011 2.274 1.3 3.0 -38.6
H -1.606 0.784 0.791 -0.3 26.7 -11.7
H 1.944 -0.050 1.352 -14.9 5.6 -1.3
H 0.801 1.369 1.234 2.0 -22.6 2.6

N=C(CCCO)c1ccc(F)cc1

Energy above the relaxed shape: 108.9 kcal/mol

25
positions, forces
N 0.041 2.040 -0.747 -74.6 150.3 -70.9
C -0.071 1.136 0.041 84.2 -93.7 58.8
C -1.032 0.994 1.040 -91.4 -91.6 29.6
C -2.101 -0.133 0.763 -35.8 -99.6 -34.6
C -2.855 0.075 -0.574 150.9 26.8 -10.0
O -3.296 1.387 -0.443 -80.6 21.6 -95.5
C 1.091 0.229 0.087 33.2 -75.1 -39.7
C 2.023 0.204 -0.996 -62.2 106.4 -6.6
C 3.041 -0.628 -1.115 124.5 -56.4 -65.1
C 3.282 -1.718 -0.256 -180.9 133.4 60.0
F 4.222 -2.475 -0.306 125.3 -98.1 -17.6
C 2.338 -1.771 0.827 21.5 -90.7 14.2
C 1.235 -0.916 0.888 -33.5 22.1 58.4
H -0.867 2.635 -0.510 51.1 -17.4 -31.3
H -0.773 0.536 1.941 37.0 8.9 40.3
H -1.651 1.784 1.185 -26.9 65.6 13.4
H -3.029 -0.264 1.534 65.5 10.3 -23.3
H -1.524 -1.258 0.537 -37.1 69.8 28.7
H -1.880 0.147 -1.323 -53.7 -11.8 23.5
H -3.424 -0.737 -0.953 -30.9 -6.4 3.1
H -3.756 1.579 -1.380 32.8 -3.1 76.3
H 1.924 1.085 -1.717 4.8 -34.4 21.4
H 3.870 -0.508 -1.986 -51.2 -3.1 44.6
H 2.433 -2.803 1.552 -8.7 75.2 -43.9
H 0.468 -0.995 1.755 36.7 -9.1 -33.8